**Bond dissociation enthalpies, computed (isolated molecules, 298.15 K, ±2 kJ/mol)**

**CCc1cccc(CCOC)c1**

| bond | radicals formed | bond dissociation enthalpy (kJ/mol) |
| --- | --- | --- |
| C-C | methyl radical ([CH3]) + [CH2]c1cccc(CCOC)c1 | 324.3 |
| C-C | ethyl radical ([CH2]C) + COCCc1c[c]ccc1 | 427.1 |
| C-C | CCc1c[c]ccc1 + [CH2]COC | 432.9 |
| C-C | [CH2]c1cccc(CC)c1 + [CH2]OC | 312.8 |
| C-O | [CH2]Cc1cccc(CC)c1 + methoxy radical (C[O]) | 361.7 |
| C-O | CCc1cccc(CC[O])c1 + methyl radical ([CH3]) | 349.9 |
| C-H | [CH2]Cc1cccc(CCOC)c1 + hydrogen atom ([H]) | 425.8 |
| C-H | C[CH]c1cccc(CCOC)c1 + hydrogen atom ([H]) | 365.8 |
| C-H | CCc1[c]ccc(CCOC)c1 + hydrogen atom ([H]) | 471.8 |
| C-H | CCc1c[c]cc(CCOC)c1 + hydrogen atom ([H]) | 470.3 |
| C-H | CCc1cc[c]c(CCOC)c1 + hydrogen atom ([H]) | 472.4 |
| C-H | CCc1cccc([CH]COC)c1 + hydrogen atom ([H]) | 373.5 |
| C-H | CCc1cccc(C[CH]OC)c1 + hydrogen atom ([H]) | 398.4 |
| C-H | [CH2]OCCc1cccc(CC)c1 + hydrogen atom ([H]) | 402.7 |
| C-H | CCc1[c]c(CCOC)ccc1 + hydrogen atom ([H]) | 470.5 |

**CCCCC=[N+]=[N-]**

| bond | radicals formed | bond dissociation enthalpy (kJ/mol) |
| --- | --- | --- |
| C-C | methyl radical ([CH3]) + [CH2]CCC=[N+]=[N-] | 374.2 |
| C-C | ethyl radical ([CH2]C) + [CH2]CC=[N+]=[N-] | 372.8 |
| C-C | [CH2]CC + [CH2]C=[N+]=[N-] | 297.1 |
| C-C | [CH2]CCC + [CH]=[N+]=[N-] | 359.4 |
| C-H | [CH2]CCCC=[N+]=[N-] + hydrogen atom ([H]) | 423.3 |
| C-H | C[CH]CCC=[N+]=[N-] + hydrogen atom ([H]) | 413.1 |
| C-H | CC[CH]CC=[N+]=[N-] + hydrogen atom ([H]) | 415.2 |
| C-H | CCC[CH]C=[N+]=[N-] + hydrogen atom ([H]) | 308.1 |
| C-H | CCCC[C]=[N+]=[N-] + hydrogen atom ([H]) | 399.1 |